**Calculated bonds broken and formed (gas phase, 298.15 K, bond dissociation enthalpies in kJ/mol, from a machine-learned potential, ±2 kJ/mol)**

CC(=O)CC(C)(C)C1CCNC1 + hydrogen bromide (Br) → CC(=O)Br + CC(C)(C)C1CCNC1; broken C-C in CC(=O)CC(C)(C)C1CCNC1 346.6, Br-H in hydrogen bromide (Br) 364.7; formed C-Br in CC(=O)Br 290.0, C-H in CC(C)(C)C1CCNC1 428.0; ΔH 711.3 - 718.0 = -6.7 kJ/mol

C=CCCC(=O)N(C)C + hydrogen peroxide (OO) → CN(C)C(=O)CCO + vinyl alcohol (C=CO); broken C-C in C=CCCC(=O)N(C)C 421.2, O-O in hydrogen peroxide (OO) 209.5; formed C-O in CN(C)C(=O)CCO 409.2, C-O in vinyl alcohol (C=CO) 458.8; ΔH 630.7 - 868.0 = -237.3 kJ/mol

O=C1NCC1CCO + hydrogen ([H][H]) → ethanol (CCO) + O=C1CCN1; broken C-C in O=C1NCC1CCO 392.9, H-H in hydrogen ([H][H]) 435.4; formed C-H in ethanol (CCO) 426.3, C-H in O=C1CCN1 423.0; ΔH 828.3 - 849.3 = -21.0 kJ/mol

COCc1ccc(F)cc1 + methane (C) → Cc1ccc(F)cc1 + dimethyl ether (COC); broken C-C in COCc1ccc(F)cc1 417.2, C-H in methane (C) 438.0; formed C-C in Cc1ccc(F)cc1 434.4, C-H in dimethyl ether (COC) 402.0; ΔH 855.2 - 836.4 = 18.8 kJ/mol

C#CCC#CCC(C)C + water (O) → C#CCC#CCO + propane (CCC); broken C-C in C#CCC#CCC(C)C 325.0, O-H in water (O) 496.4; formed C-O in C#CCC#CCO 338.3, C-H in propane (CCC) 411.8; ΔH 821.4 - 750.1 = 71.3 kJ/mol

CS(=O)C=CCCl + hydrogen bromide (Br) → ClCBr + C=CS(C)=O; broken C-C in CS(=O)C=CCCl 414.4, Br-H in hydrogen bromide (Br) 364.7; formed C-Br in ClCBr 270.5, C-H in C=CS(C)=O 462.9; ΔH 779.1 - 733.4 = 45.7 kJ/mol